## Geometry (computed, gas phase, Å, at the energy minimum)

38
C12H23ClN2
H -1.52 -1.93 2.05
H 1.86 -3.04 0.10
C 0.89 -0.24 0.38
H 0.57 1.48 -2.57
C -1.86 1.95 -1.35
C -0.01 -3.82 0.77
H -0.00 -4.64 0.04
H 2.42 -1.76 2.09
C -0.50 1.62 -0.72
C 1.41 -3.36 1.04
H -0.46 -4.21 1.70
H 1.56 3.72 -2.60
C -1.54 -0.41 0.47
N 0.82 4.34 -0.76
H -1.67 -3.02 -0.11
C -0.39 0.13 -0.40
Cl 1.02 -2.75 3.66
H -0.19 3.80 -2.58
H 1.42 0.65 0.73
H -1.84 0.33 1.22
H 0.95 5.31 -1.01
N -0.76 -2.71 0.21
H -2.43 -0.67 -0.11
H -0.39 -0.42 -1.34
C 0.65 2.05 -1.64
H 0.28 -0.43 2.44
H 1.60 1.79 -1.17
H -1.96 3.01 -1.56
H -2.68 1.66 -0.69
H -0.03 4.29 -0.21
H 2.01 -4.17 1.45
C -0.94 -1.62 1.17
H 1.58 -0.79 -0.25
H -1.98 1.41 -2.29
H -0.41 2.17 0.23
C 0.43 -1.09 1.59
C 0.68 3.53 -1.98
C 1.42 -2.17 1.99

Structure: C[C@H](CCN)[C@H]1C[C@@H]2[C@@H](Cl)CCN[C@@H]2C1

28
C12H12N2O2
H 2.79 -4.02 0.20
C 1.09 3.35 -1.65
C -0.53 -0.83 1.26
C -1.95 0.73 -0.04
C -0.09 3.09 -2.45
C 0.67 -0.52 1.89
H -2.73 1.35 -2.05
H -1.52 -2.26 -0.00
H 2.69 -1.12 2.32
C -0.92 1.60 -0.58
H 0.41 -3.77 -0.16
H -0.60 4.03 -2.68
H -2.62 -0.41 1.60
C -1.08 2.17 -1.80
O -2.98 0.47 -0.68
H 3.66 -3.01 1.18
N 2.77 -3.44 1.01
N 2.03 3.55 -1.00
C -1.71 0.11 1.31
O -2.14 1.96 -2.57
C 0.49 -2.86 0.41
H -0.03 1.80 -0.00
C 1.69 -2.55 1.06
H 0.75 0.39 2.48
C -0.60 -2.00 0.51
C 1.77 -1.37 1.80
H -1.52 0.90 2.03
H 0.21 2.66 -3.41

Structure: N#CC/C(O)=C/C(=O)Cc1ccc(N)cc1

28
C12H12N2O2
O -2.51 1.04 -0.19
C 1.86 -2.52 -0.62
H 1.53 -0.54 -3.34
C -0.82 1.94 1.97
C -0.88 0.68 1.50
N -1.08 5.28 2.71
H 3.93 -2.92 -2.11
C -1.37 4.34 2.10
H -0.03 3.14 3.24
C -1.65 3.08 1.41
H -2.71 2.85 1.48
C 0.04 -0.83 -1.83
H -1.79 -1.81 0.88
H -0.67 -0.16 -2.31
H -2.47 -1.38 -0.70
C 0.62 -2.30 -0.04
O 0.01 2.21 3.00
H 0.37 -2.80 0.88
C -1.76 0.28 0.40
C -0.32 -1.46 -0.64
H 3.52 -1.91 -3.36
N 3.48 -2.06 -2.37
H -0.24 -0.06 1.96
C 2.21 -1.89 -1.82
C 1.28 -1.04 -2.41
H -1.44 3.19 0.34
C -1.66 -1.18 -0.01
H 2.57 -3.18 -0.14

Structure: N#CC/C(O)=C\C(=O)Cc1ccc(N)cc1

25
C8H15NO
H -0.10 2.18 -3.32
H 1.54 0.60 -0.11
H -1.41 0.06 0.38
O -2.11 2.17 -0.90
H 0.19 0.25 -2.20
H 0.00 0.43 2.52
H -1.48 -0.30 -2.08
H -0.96 -2.18 -0.57
C 0.63 0.71 0.48
C -0.48 -0.11 -0.18
H 1.71 0.83 2.35
C 1.23 -1.24 1.95
H 0.38 -3.13 1.31
C -0.73 0.34 -1.61
H -1.14 3.46 -2.78
C -1.27 1.76 -1.67
H 0.75 -1.78 -0.74
C -0.14 -1.60 -0.13
H 0.36 1.77 0.47
C 0.12 -2.07 1.30
H 1.38 -1.57 2.98
C 0.89 0.24 1.91
H -0.80 -1.96 1.89
N -0.74 2.55 -2.65
H 2.16 -1.42 1.41

Structure: NC(=O)CC1CCCCC1

20
C8H11Br
H -0.37 0.97 -1.26
C 0.32 1.67 2.11
C 0.19 0.81 -0.34
H 1.44 -0.46 0.74
Br -2.45 0.81 1.56
C 0.15 1.92 0.64
H -1.03 -0.92 -2.16
H 1.83 -1.83 -1.40
H 0.42 0.64 2.42
C 0.86 -0.33 -0.17
C -0.19 -2.55 -0.93
C 0.85 -1.47 -1.11
H -1.39 3.07 1.78
C -0.23 -1.65 -2.13
C -1.02 2.08 1.58
H 0.86 2.39 2.71
H 0.12 -3.58 -1.07
H 0.52 2.87 0.27
H -0.93 -2.39 -0.16
H 0.04 -2.06 -3.09

Structure: Br[C@H]1C[C@H]1/C=C/C1CC1

20
C8H11Br
C -0.13 -2.80 1.12
H -1.93 1.88 -1.10
C 0.75 -0.40 0.75
H -0.12 -0.02 -1.12
C 0.11 2.78 -1.18
H 0.31 2.34 -2.15
H 0.60 -3.49 -0.86
H 0.54 3.75 -1.01
H 1.09 0.04 1.68
C -1.22 2.49 -0.57
C 0.01 1.85 0.01
H -0.63 -2.16 -0.94
C 0.20 0.40 -0.17
H 0.19 -3.71 1.62
C 0.12 -2.67 -0.35
Br -2.10 3.87 0.42
C 0.94 -1.86 0.61
H -1.02 -2.35 1.52
H 1.95 -2.20 0.76
H 0.35 2.26 0.95

Structure: Br[C@H]1C[C@@H]1/C=C/C1CC1